## Calculated conformers (gas phase, atoms numbered as in the SMILES, hydrogens last, ±0.1 kcal/mol)

### C#C[C@]1([C@H](C)[C@H](CN)/N=N/c2nccnn2)C[C@H](Br)c2n[nH]cc21

{"conformer": "1", "shape": "C2-C3-C4-C5 -74°; C3-C4-C6-C7 178°; C4-C6-C7-N8 161°; C6-C7-N8-H33 55°; C4-C6-N9-N10 -131°", "relative_energy_kcal_per_mol": 0.00}
{"conformer": "2", "shape": "C2-C3-C4-C5 -74°; C3-C4-C6-C7 178°; C4-C6-C7-N8 171°; C6-C7-N8-H33 175°; C4-C6-N9-N10 -127°", "relative_energy_kcal_per_mol": 0.62}
{"conformer": "3", "shape": "C2-C3-C4-C5 58°; C3-C4-C6-C7 -165°; C4-C6-C7-N8 174°; C6-C7-N8-H33 65°; C4-C6-N9-N10 -130°", "relative_energy_kcal_per_mol": 1.38}
{"conformer": "4", "shape": "C2-C3-C4-C5 -173°; C3-C4-C6-C7 -137°; C4-C6-C7-N8 -58°; C6-C7-N8-H33 62°; C4-C6-N9-N10 -130°", "relative_energy_kcal_per_mol": 1.59}
{"conformer": "5", "shape": "C2-C3-C4-C5 52°; C3-C4-C6-C7 50°; C4-C6-C7-N8 170°; C6-C7-N8-H33 -177°; C4-C6-N9-N10 -89°", "relative_energy_kcal_per_mol": 2.47}

### CC(=O)CC=O

{"conformer": "1", "shape": "C1-C2-C4-C5 94°; C2-C4-C5-O6 -111°", "relative_energy_kcal_per_mol": 0.00}
{"conformer": "2", "shape": "C1-C2-C4-C5 -139°; C2-C4-C5-O6 138°", "relative_energy_kcal_per_mol": 0.08}
{"conformer": "3", "shape": "C1-C2-C4-C5 168°; C2-C4-C5-O6 -130°", "relative_energy_kcal_per_mol": 0.25}

### CC(C)(C)[C@H]1CCCC[C@H]2SC[C@H](N)CO[C@]21NN

{"conformer": "1", "shape": "C1-C2-C5-C6 -50°; C12-C13-N14-H42 61°; O16-C17-N18-N19 170°; C17-N18-N19-H47 -92°", "relative_energy_kcal_per_mol": 0.00}
{"conformer": "2", "shape": "C1-C2-C5-C6 38°; C12-C13-N14-H42 -175°; O16-C17-N18-N19 47°; C17-N18-N19-H47 94°", "relative_energy_kcal_per_mol": 1.20}
{"conformer": "3", "shape": "C1-C2-C5-C6 -174°; C12-C13-N14-H42 -66°; O16-C17-N18-N19 -89°; C17-N18-N19-H47 -95°", "relative_energy_kcal_per_mol": 1.55}

### CC(C)(C)[C@H]1CCCC[C@H]2SC[C@@H](N)CO[C@@]21NN

{"conformer": "1", "shape": "C1-C2-C5-C6 43°; C12-C13-N14-H42 65°; O16-C17-N18-N19 -46°; C17-N18-N19-H47 -91°", "relative_energy_kcal_per_mol": 0.00}
{"conformer": "2", "shape": "C1-C2-C5-C6 -88°; C12-C13-N14-H42 -177°; O16-C17-N18-N19 88°; C17-N18-N19-H47 100°", "relative_energy_kcal_per_mol": 5.32}
{"conformer": "3", "shape": "C1-C2-C5-C6 62°; C12-C13-N14-H42 -65°; O16-C17-N18-N19 86°; C17-N18-N19-H47 100°", "relative_energy_kcal_per_mol": 6.59}
{"conformer": "4", "shape": "C1-C2-C5-C6 156°; C12-C13-N14-H42 -63°; O16-C17-N18-N19 -56°; C17-N18-N19-H47 -97°", "relative_energy_kcal_per_mol": 9.25}
{"conformer": "5", "shape": "C1-C2-C5-C6 173°; C12-C13-N14-H42 65°; O16-C17-N18-N19 -57°; C17-N18-N19-H47 -89°", "relative_energy_kcal_per_mol": 9.29}